# Computed tautomeric equilibria (gas phase, 298.15 K, ±2 kJ/mol)

| tautomer A | tautomer B | ΔH (A to B) (kJ/mol) | ΔG (A to B) (kJ/mol) |
| --- | --- | --- | --- |
| C=CCN=C(O)COC | C=CCNC(=O)COC | -61 | -64 |
| C=CCNC(O)=COC | C=CCNC(=O)COC | -108 | -109 |
| C=CCNC(O)=COS(=O)(=O)O | C=CCNC(=O)COS(=O)(=O)O | -123 | -119 |
| C=CCN=C(O)COS(=O)(=O)O | C=CCNC(=O)COS(=O)(=O)O | -59 | -60 |
| C=CCNC(O)=COc1ccccc1 | C=CCNC(=O)COc1ccccc1 | -107 | -106 |
| C=CCN=C(O)COc1ccccc1 | C=CCNC(=O)COc1ccccc1 | -65 | -64 |
| C=CCN=C(O)CP(C)(C)=O | C=CCNC(=O)CP(C)(C)=O | -56 | -57 |
| C=CCNC(O)=CP(C)(C)=O | C=CCNC(=O)CP(C)(C)=O | -52 | -55 |
| C=CCNC(O)=CSC | C=CCNC(=O)CSC | -81 | -80 |
| C=CCN=C(O)CSC | C=CCNC(=O)CSC | -58 | -58 |
| C=CCN=C(O)Cc1ccccc1 | C=CCNC(=O)Cc1ccccc1 | -60 | -62 |
| C=CCNC(O)=Cc1ccccc1 | C=CCNC(=O)Cc1ccccc1 | -90 | -91 |